Calculated reaction thermochemistry (gas phase, 298.15 K, ±3 kJ/mol)

reaction                                                                        type                                reaction enthalpy (kJ/mol)
CC(=O)N=COC(C)=O + water, O = CC(=O)N=CO + acetic acid, CC(=O)O                 hydrolysis of the C(=O)-O bond      -44
CC(=O)N=COC(C)=O + chlorine, ClCl = CC(=O)OC=NC(=O)CCl + hydrogen chloride, Cl  chlorination of a saturated carbon  -101
CC(=O)N=COC(C)=O + chlorine, ClCl = CC(=O)N=COC(=O)CCl + hydrogen chloride, Cl  chlorination of a saturated carbon  -89
CC(=O)N=COC(C)=O + hydrogen, [H][H] = CC(=O)NCOC(C)=O                           hydrogenation of the C=N bond       -139